## Computed conformers (gas phase, atoms numbered as in the SMILES, hydrogens last, machine-learned potential, ±0.4 kJ/mol)

### O=S(=O)(Nc1cnn[nH]1)[C@@H]1OCCCC[C@H]2COS[C@H]21

{"conformer": "1", "shape": "O1-S2-N4-C5 -177°; S2-N4-C5-C6 -137°; O1-S2-C10-O11 -64°; hydrogen bond N9-H···O3 2.25 Å", "energy_above_the_lowest_kj_per_mol": 0.00}
{"conformer": "2", "shape": "O1-S2-N4-C5 43°; S2-N4-C5-C6 141°; O1-S2-C10-O11 -61°; hydrogen bond N9-H···O1 2.24 Å", "energy_above_the_lowest_kj_per_mol": 5.69}
{"conformer": "3", "shape": "O1-S2-N4-C5 171°; S2-N4-C5-C6 79°; O1-S2-C10-O11 88°; hydrogen bond N9-H···O18 1.95 Å", "energy_above_the_lowest_kj_per_mol": 7.87}
{"conformer": "4", "shape": "O1-S2-N4-C5 173°; S2-N4-C5-C6 144°; O1-S2-C10-O11 162°; hydrogen bond N9-H···O3 2.21 Å", "energy_above_the_lowest_kj_per_mol": 16.21}
{"conformer": "5", "shape": "O1-S2-N4-C5 -153°; S2-N4-C5-C6 111°; O1-S2-C10-O11 -179°; hydrogen bond N9-H···O11 2.11 Å", "energy_above_the_lowest_kj_per_mol": 16.98}

### O=C(/C=C/OC(F)(F)F)OCCF

{"conformer": "1", "shape": "O1-C2-C3-C4 -1°; C3-C4-O5-C6 180°; C4-O5-C6-F7 -180°; O1-C2-O10-C11 0°; C2-O10-C11-C12 81°", "energy_above_the_lowest_kj_per_mol": 0.00}
{"conformer": "2", "shape": "O1-C2-C3-C4 0°; C3-C4-O5-C6 179°; C4-O5-C6-F7 -179°; O1-C2-O10-C11 1°; C2-O10-C11-C12 179°", "energy_above_the_lowest_kj_per_mol": 0.96}
{"conformer": "3", "shape": "O1-C2-C3-C4 -179°; C3-C4-O5-C6 180°; C4-O5-C6-F7 -60°; O1-C2-O10-C11 1°; C2-O10-C11-C12 81°", "energy_above_the_lowest_kj_per_mol": 1.63}
{"conformer": "4", "shape": "O1-C2-C3-C4 -178°; C3-C4-O5-C6 179°; C4-O5-C6-F7 -179°; O1-C2-O10-C11 1°; C2-O10-C11-C12 -179°", "energy_above_the_lowest_kj_per_mol": 2.64}
{"conformer": "5", "shape": "O1-C2-C3-C4 0°; C3-C4-O5-C6 0°; C4-O5-C6-F7 61°; O1-C2-O10-C11 0°; C2-O10-C11-C12 81°", "energy_above_the_lowest_kj_per_mol": 4.10}

### O=C(/C=C\OC(F)(F)F)OCCF

{"conformer": "1", "shape": "O1-C2-C3-C4 1°; C3-C4-O5-C6 180°; C4-O5-C6-F7 -180°; O1-C2-O10-C11 0°; C2-O10-C11-C12 -81°", "energy_above_the_lowest_kj_per_mol": 0.00}
{"conformer": "2", "shape": "O1-C2-C3-C4 0°; C3-C4-O5-C6 -179°; C4-O5-C6-F7 180°; O1-C2-O10-C11 1°; C2-O10-C11-C12 -180°", "energy_above_the_lowest_kj_per_mol": 1.20}
{"conformer": "3", "shape": "O1-C2-C3-C4 179°; C3-C4-O5-C6 179°; C4-O5-C6-F7 -60°; O1-C2-O10-C11 0°; C2-O10-C11-C12 81°", "energy_above_the_lowest_kj_per_mol": 1.67}
{"conformer": "4", "shape": "O1-C2-C3-C4 179°; C3-C4-O5-C6 179°; C4-O5-C6-F7 60°; O1-C2-O10-C11 1°; C2-O10-C11-C12 178°", "energy_above_the_lowest_kj_per_mol": 2.01}

### O=C(OC(F)F)[C@@]1(CO)OCC[C@H](O)[C@@H]1Cl

{"conformer": "1", "shape": "O1-C2-O3-C4 -3°; C2-O3-C4-F5 85°; O1-C2-C7-C8 79°; C2-C7-C8-O9 52°; C7-C8-O9-H20 60°; C2 on C7 axial; C8 on C7 equatorial; O14 on C13 equatorial; Cl16 on C15 axial", "energy_above_the_lowest_kj_per_mol": 0.00}
{"conformer": "2", "shape": "O1-C2-O3-C4 -1°; C2-O3-C4-F5 83°; O1-C2-C7-C8 110°; C2-C7-C8-O9 -56°; C7-C8-O9-H20 -166°; C2 on C7 axial; C8 on C7 equatorial; O14 on C13 equatorial; Cl16 on C15 axial", "energy_above_the_lowest_kj_per_mol": 10.00}
{"conformer": "3", "shape": "O1-C2-O3-C4 2°; C2-O3-C4-F5 -62°; O1-C2-C7-C8 -84°; C2-C7-C8-O9 -66°; C7-C8-O9-H20 -176°; C2 on C7 axial; C8 on C7 equatorial; O14 on C13 equatorial; Cl16 on C15 axial", "energy_above_the_lowest_kj_per_mol": 14.15}
{"conformer": "4", "shape": "O1-C2-O3-C4 1°; C2-O3-C4-F5 -88°; O1-C2-C7-C8 5°; C2-C7-C8-O9 166°; C7-C8-O9-H20 -59°; hydrogen bond O14-H···O9 1.84 Å", "energy_above_the_lowest_kj_per_mol": 16.07}
{"conformer": "5", "shape": "O1-C2-O3-C4 3°; C2-O3-C4-F5 -86°; O1-C2-C7-C8 -123°; C2-C7-C8-O9 51°; C7-C8-O9-H20 56°", "energy_above_the_lowest_kj_per_mol": 16.70}

### O=C(OC(F)F)[C@@]1(CO)OCC[C@H](O)[C@H]1Cl

{"conformer": "1", "shape": "O1-C2-O3-C4 -3°; C2-O3-C4-F5 84°; O1-C2-C7-C8 120°; C2-C7-C8-O9 -39°; C7-C8-O9-H20 -68°; C2 on C7 axial; C8 on C7 equatorial; O14 on C13 equatorial; Cl16 on C15 equatorial", "energy_above_the_lowest_kj_per_mol": 0.00}
{"conformer": "2", "shape": "O1-C2-O3-C4 -3°; C2-O3-C4-F5 85°; O1-C2-C7-C8 85°; C2-C7-C8-O9 57°; C7-C8-O9-H20 53°; C2 on C7 axial; C8 on C7 equatorial; O14 on C13 equatorial; Cl16 on C15 equatorial", "energy_above_the_lowest_kj_per_mol": 2.45}
{"conformer": "3", "shape": "O1-C2-O3-C4 1°; C2-O3-C4-F5 87°; O1-C2-C7-C8 6°; C2-C7-C8-O9 -66°; C7-C8-O9-H20 68°; C2 on C7 axial; C8 on C7 equatorial; O14 on C13 equatorial; Cl16 on C15 equatorial; hydrogen bond O9-H···O1 2.23 Å", "energy_above_the_lowest_kj_per_mol": 5.53}
{"conformer": "4", "shape": "O1-C2-O3-C4 -1°; C2-O3-C4-F5 84°; O1-C2-C7-C8 167°; C2-C7-C8-O9 -173°; C7-C8-O9-H20 -172°; C2 on C7 axial; C8 on C7 equatorial; O14 on C13 equatorial; Cl16 on C15 equatorial", "energy_above_the_lowest_kj_per_mol": 5.75}
{"conformer": "5", "shape": "O1-C2-O3-C4 1°; C2-O3-C4-F5 89°; O1-C2-C7-C8 9°; C2-C7-C8-O9 175°; C7-C8-O9-H20 -68°", "energy_above_the_lowest_kj_per_mol": 15.78}

### CSc1cccc2ccc(C(C)=O)cc12

{"conformer": "1", "shape": "C1-S2-C3-C4 105°; C9-C10-C11-C12 179°", "energy_above_the_lowest_kj_per_mol": 0.00}
{"conformer": "2", "shape": "C1-S2-C3-C4 -58°; C9-C10-C11-C12 180°", "energy_above_the_lowest_kj_per_mol": 3.62}
{"conformer": "3", "shape": "C1-S2-C3-C4 -110°; C9-C10-C11-C12 -4°", "energy_above_the_lowest_kj_per_mol": 4.41}